Calculated conformers (gas phase, atoms numbered as in the SMILES, hydrogens last, from a machine-learned potential, ±0.1 kcal/mol)

CC(=O)NC/N=C\CC(=O)O:

| conformer | shape | energy above the lowest (kcal/mol) |
| --- | --- | --- |
| 1 | C1-C2-N4-C5 -172°; C2-N4-C5-N6 83°; N4-C5-N6-C7 -113°; N6-C7-C8-C9 129°; C7-C8-C9-O10 93°; hydrogen bond O11-H···O3 1.75 Å | 0.00 |
| 2 | C1-C2-N4-C5 178°; C2-N4-C5-N6 -177°; N4-C5-N6-C7 179°; N6-C7-C8-C9 -178°; C7-C8-C9-O10 1° | 3.10 |
| 3 | C1-C2-N4-C5 -177°; C2-N4-C5-N6 -117°; N4-C5-N6-C7 83°; N6-C7-C8-C9 78°; C7-C8-C9-O10 67°; hydrogen bond O11-H···O3 1.78 Å | 3.29 |
| 4 | C1-C2-N4-C5 -180°; C2-N4-C5-N6 178°; N4-C5-N6-C7 180°; N6-C7-C8-C9 -128°; C7-C8-C9-O10 117° | 4.43 |

C=Cc1cccc(OCSC)c1:

| conformer | shape | energy above the lowest (kcal/mol) |
| --- | --- | --- |
| 1 | C1-C2-C3-C4 167°; C6-C7-O8-C9 176°; C7-O8-C9-S10 77°; O8-C9-S10-C11 66° | 0.00 |
| 2 | C1-C2-C3-C4 7°; C6-C7-O8-C9 0°; C7-O8-C9-S10 -76°; O8-C9-S10-C11 -66° | 0.25 |
| 3 | C1-C2-C3-C4 8°; C6-C7-O8-C9 -2°; C7-O8-C9-S10 77°; O8-C9-S10-C11 67° | 0.26 |
| 4 | C1-C2-C3-C4 168°; C6-C7-O8-C9 -1°; C7-O8-C9-S10 76°; O8-C9-S10-C11 66° | 0.31 |
| 5 | C1-C2-C3-C4 11°; C6-C7-O8-C9 -178°; C7-O8-C9-S10 -76°; O8-C9-S10-C11 -66° | 0.33 |

C[C@@H]1C[C@@H](Cl)[C@@H](C=O)NC[C@H]1CC1COC1:

| conformer | shape | energy above the lowest (kcal/mol) |
| --- | --- | --- |
| 1 | C4-C6-C7-O8 144°; C10-C11-C12-C13 -63°; C11-C12-C13-C14 -176° | 0.00 |
| 2 | C4-C6-C7-O8 144°; C10-C11-C12-C13 64°; C11-C12-C13-C14 180° | 0.21 |
| 3 | C4-C6-C7-O8 145°; C10-C11-C12-C13 -176°; C11-C12-C13-C14 167° | 0.47 |
| 4 | C4-C6-C7-O8 -38°; C10-C11-C12-C13 -57°; C11-C12-C13-C14 -165° | 1.20 |
| 5 | C4-C6-C7-O8 -35°; C10-C11-C12-C13 -148°; C11-C12-C13-C14 70° | 1.97 |

C[C@@H]1C[C@@H](Cl)[C@H](C=O)NC[C@@H]1CC1COC1:

| conformer | shape | energy above the lowest (kcal/mol) |
| --- | --- | --- |
| 1 | C4-C6-C7-O8 -12°; C10-C11-C12-C13 78°; C11-C12-C13-C14 170° | 0.00 |
| 2 | C4-C6-C7-O8 -17°; C10-C11-C12-C13 75°; C11-C12-C13-C14 71° | 0.10 |
| 3 | C4-C6-C7-O8 -128°; C10-C11-C12-C13 -72°; C11-C12-C13-C14 -88°; hydrogen bond N9-H···O8 2.09 Å | 0.58 |
| 4 | C4-C6-C7-O8 -135°; C10-C11-C12-C13 67°; C11-C12-C13-C14 177° | 0.74 |
| 5 | C4-C6-C7-O8 -136°; C10-C11-C12-C13 164°; C11-C12-C13-C14 83° | 1.40 |

C[C@@H]1C[C@@H](Cl)[C@H](C=O)NC[C@H]1CC1COC1:

| conformer | shape | energy above the lowest (kcal/mol) |
| --- | --- | --- |
| 1 | C4-C6-C7-O8 -134°; C10-C11-C12-C13 -53°; C11-C12-C13-C14 -175°; hydrogen bond N9-H···O8 2.16 Å | 0.00 |
| 2 | C4-C6-C7-O8 -135°; C10-C11-C12-C13 69°; C11-C12-C13-C14 -83°; hydrogen bond N9-H···O8 2.17 Å | 0.09 |
| 3 | C4-C6-C7-O8 -134°; C10-C11-C12-C13 -56°; C11-C12-C13-C14 -65°; hydrogen bond N9-H···O8 2.17 Å | 0.10 |
| 4 | C4-C6-C7-O8 -135°; C10-C11-C12-C13 60°; C11-C12-C13-C14 170°; hydrogen bond N9-H···O8 2.17 Å | 1.58 |

O/N=C\CCc1ccncc1:

| conformer | shape | energy above the lowest (kcal/mol) |
| --- | --- | --- |
| 1 | H12-O1-N2-C3 177°; N2-C3-C4-C5 79°; C3-C4-C5-C6 61°; C4-C5-C6-C7 83° | 0.00 |
| 2 | H12-O1-N2-C3 177°; N2-C3-C4-C5 81°; C3-C4-C5-C6 -179°; C4-C5-C6-C7 86° | 0.12 |
| 3 | H12-O1-N2-C3 -179°; N2-C3-C4-C5 100°; C3-C4-C5-C6 -66°; C4-C5-C6-C7 92° | 0.63 |
| 4 | H12-O1-N2-C3 179°; N2-C3-C4-C5 -131°; C3-C4-C5-C6 63°; C4-C5-C6-C7 -164° | 0.68 |